Reaction energies, computed (gas phase, 298.15 K, machine-learned potential, ±3 kJ/mol):

reaction	reaction enthalpy (kJ/mol)	ΔG (kJ/mol)	log10 K
O=C1CC(S)C(=O)O1 + chlorine (ClCl) → O=C1CC(S)(Cl)C(=O)O1 + hydrogen chloride (Cl)	-104	-101	17.7
O=C1CC(S)C(=O)O1 + chlorine (ClCl) → O=C1OC(=O)C(Cl)C1S + hydrogen chloride (Cl)	-96	-94	16.4
OC1=CC2C=CCC1C2 + chlorine (ClCl) → OC1=CC2(Cl)C=CCC1C2 + hydrogen chloride (Cl)	-136	-133	23.3
OC1=CC2C=CCC1C2 + hydrogen chloride (Cl) → OC1C2CC=CC(C2)C1Cl	-62	-17	2.9
OC1=CC2C=CCC1C2 + chlorine (ClCl) → OC1=CC2C=CCC1C2Cl + hydrogen chloride (Cl)	-131	-128	22.4
OC1=CC2C=CCC1C2 + hydrogen chloride (Cl) → OC1(Cl)CC2C=CCC1C2	-77	-32	5.5
BrC1C=CCOO1 + hydrogen bromide (Br) → BrC1COOC(Br)C1	-72	-26	4.6
BrC1C=CCOO1 + water (O) → OC1CCOOC1Br	-49	1	-0.2
BrC1C=CCOO1 + chlorine (ClCl) → ClC1(Br)C=CCOO1 + hydrogen chloride (Cl)	-106	-103	18.0
BrC1C=CCOO1 + hydrogen ([H][H]) → BrC1CCCOO1	-124	-86	15.0
C1=CC(C2CC2)OOC1 + hydrogen ([H][H]) → CC(C)C1C=CCOO1	-156	-123	21.5
C1=CC(C2CC2)OOC1 + water (O) → OC1CCOOC1C1CC1	-49	0	-0.1
C1=CC(C2CC2)OOC1 + bromine (BrBr) → BrC1COOC(C2CC2)C1Br	-123	-74	12.9
C1=CC(C2CC2)OOC1 + hydrogen chloride (Cl) → ClC1COOC(C2CC2)C1	-71	-25	4.4
C1=CCOOC1 + chlorine (ClCl) → ClC1C=CCOO1 + hydrogen chloride (Cl)	-131	-130	22.8
C1=CCOOC1 + hydrogen ([H][H]) → C1CCOOC1	-125	-88	15.4
C1=CCOOC1 + hydrogen chloride (Cl) → ClC1CCOOC1	-69	-25	4.4
C1=CCOOC1 + hydrogen bromide (Br) → BrC1CCOOC1	-77	-33	5.8
CC(C)C1C=CCOO1 + bromine (BrBr) → CC(C)C1OOCC(Br)C1Br	-123	-74	12.9
CC(C)C1C=CCOO1 + hydrogen bromide (Br) → CC(C)C1CC(Br)COO1	-79	-33	5.7
CC(C)C1C=CCOO1 + water (O) → CC(C)C1OOCCC1O	-43	4	-0.7
CC(C)C1C=CCOO1 + chlorine (ClCl) → CC(C)C1C=CC(Cl)OO1 + hydrogen chloride (Cl)	-132	-130	22.7
CN(C)C1C=CCOO1 + water (O) → CN(C)C1CC(O)COO1	-43	4	-0.7
CN(C)C1C=CCOO1 + hydrogen bromide (Br) → CN(C)C1OOCCC1Br	-58	-10	1.8
CN(C)C1C=CCOO1 + hydrogen ([H][H]) → CN(C)C1CCCOO1	-123	-86	15.1
CN(C)C1C=CCOO1 + hydrogen bromide (Br) → CN(C)C1CC(Br)COO1	-75	-31	5.4
CP(C)C1C=CCOO1 + chlorine (ClCl) → CP(C)C1(Cl)C=CCOO1 + hydrogen chloride (Cl)	-133	-130	22.7
CP(C)C1C=CCOO1 + hydrogen chloride (Cl) → CP(C)C1CC(Cl)COO1	-67	-21	3.6
CP(C)C1C=CCOO1 + chlorine (ClCl) → CP(C)C1C=CC(Cl)OO1 + hydrogen chloride (Cl)	-134	-132	23.0
CP(C)C1C=CCOO1 + hydrogen ([H][H]) → CP(C)C1CCCOO1	-122	-85	14.8
FCC1C=CCOO1 + water (O) → OC1CCOOC1CF	-45	3	-0.5
FCC1C=CCOO1 + hydrogen bromide (Br) → FCC1OOCCC1Br	-76	-30	5.2
FCC1C=CCOO1 + chlorine (ClCl) → FCC1C=CC(Cl)OO1 + hydrogen chloride (Cl)	-127	-126	22.0
FCC1C=CCOO1 + hydrogen chloride (Cl) → FCC1CC(Cl)COO1	-57	-11	1.9
N#CC1C=CCOO1 + hydrogen ([H][H]) → N#CC1CCCOO1	-131	-93	16.3
N#CC1C=CCOO1 + bromine (BrBr) → N#CC1OOCC(Br)C1Br	-112	-64	11.2
N#CC1C=CCOO1 + hydrogen bromide (Br) → N#CC1OOCCC1Br	-71	-25	4.4
N#CC1C=CCOO1 + hydrogen chloride (Cl) → N#CC1OOCCC1Cl	-63	-17	3.0
NC(=O)C1C=CCOO1 + hydrogen bromide (Br) → NC(=O)C1CC(Br)COO1	-73	-27	4.7
NC(=O)C1C=CCOO1 + chlorine (ClCl) → NC(=O)C1(Cl)C=CCOO1 + hydrogen chloride (Cl)	-117	-115	20.2
NC(=O)C1C=CCOO1 + methane (C) → CC1C=CCOO1 + formamide (NC=O)	32	22	-3.8
NC(=O)C1C=CCOO1 + water (O) → NC(=O)C1OOCCC1O	-58	-8	1.4